Heats of reaction, calculated (gas phase, 298.15 K, ±3 kJ/mol):

reaction: ΔH (kJ/mol), ΔG (kJ/mol)
- COC(Cc1ccco1)(OC)OC(C)=O + nitric acid (O[N+](=O)[O-]) ⇌ COC(Cc1occc1[N+](=O)[O-])(OC)OC(C)=O + water (O): -119.7, -111.8
- COC(Cc1ccco1)(OC)OC(C)=O + nitric acid (O[N+](=O)[O-]) ⇌ COC(Cc1cc([N+](=O)[O-])co1)(OC)OC(C)=O + water (O): -113.9, -107.7
- COC(Cc1ccco1)(OC)OC(C)=O + chlorine (ClCl) ⇌ COC(Cc1occc1Cl)(OC)OC(C)=O + hydrogen chloride (Cl): -113.8, -108.5
- COC(Cc1ccco1)(OC)OC(C)=O + chlorine (ClCl) ⇌ COC(Cc1cc(Cl)co1)(OC)OC(C)=O + hydrogen chloride (Cl): -110.7, -108.2
- COC(Cc1ccco1)OC + chlorine (ClCl) ⇌ COC(Cc1cc(Cl)co1)OC + hydrogen chloride (Cl): -108.9, -106.2
- COC(Cc1ccco1)OC + chlorine (ClCl) ⇌ COC(Cc1ccc(Cl)o1)OC + hydrogen chloride (Cl): -111.1, -108.1
- COC(Cc1ccco1)OC + nitric acid (O[N+](=O)[O-]) ⇌ COC(Cc1occc1[N+](=O)[O-])OC + water (O): -119.5, -112.6
- COC(Cc1ccco1)OC + methane (C) ⇌ 2-ethylfuran (CCc1ccco1) + COCOC: 27.0, 17.5
- COC(Cc1cccs1)OC + nitric acid (O[N+](=O)[O-]) ⇌ COC(Cc1ccc([N+](=O)[O-])s1)OC + water (O): -118.1, -110.8
- COC(Cc1cccs1)OC + methane (C) ⇌ 2-ethylthiophene (CCc1cccs1) + COCOC: 27.1, 18.4
- COC(Cc1cccs1)OC + nitric acid (O[N+](=O)[O-]) ⇌ COC(Cc1sccc1[N+](=O)[O-])OC + water (O): -125.9, -117.9
- COC(Cc1cccs1)OC + chlorine (ClCl) ⇌ COC(Cc1cc(Cl)cs1)OC + hydrogen chloride (Cl): -119.6, -116.5
- COC(Cl)(CCC#N)OC ⇌ COC(=CCC#N)OC + hydrogen chloride (Cl): 76.8, 29.4
- COC(Cl)(CCC#N)OC + methane (C) ⇌ acetonitrile (CC#N) + CCC(Cl)(OC)OC: 5.3, 0.8
- COC(Cl)(CCC#N)OC + water (O) ⇌ COC(Cl)(CCC(N)=O)OC: -75.1, -29.3
- COC(Cl)(CCC#N)OC + water (O) ⇌ COC(O)(CCC#N)OC + hydrogen chloride (Cl): -11.3, -11.4